## Electron affinities of radicals, calculated (isolated molecules, 298.15 K, ±0.02 eV)

radical	anion	electron affinity (eV)
[CH2]C(=O)OCC(O)C#N	[CH2-]C(=O)OCC(O)C#N	2.711
CC(=O)OCC([O])C#N	CC(=O)OCC([O-])C#N	3.149